# Enthalpies of isomers (computed, gas phase, 298.15 K)

## C5H6N2O3S (±0.02 eV)

isomer: relative enthalpy (eV)
CS(=O)(=O)/C=N\C(=O)CC#N: 0.057
CS(=O)(=O)CC(=O)/N=C/C#N: 0.000

## C15H22N6O (±0.04 eV)

CN(C)CC(C)(C)c1nnccc1O[C@H]1Cc2[nH]cnc2N1: 1.391
O=C(C[C@H]1CCCC[C@H]1CCCn1cnnn1)n1ccnc1: 0.142
CN[C@H]1CCC[C@@H](C)[C@@H]1Cn1ncnc1Oc1cnccn1: 0.000

## C7H7ClO2 (±0.009 eV)

CC#CCOC(=O)/C=C\Cl: 0.131
CC#CCOC(=O)/C=C/Cl: 0.000

## C8H14N5O2P (±0.011 eV)

CN[C@]1(/C=N\O)Oc2[nH]nnc2[C@H]1P(C)C: 0.133
CN[C@]1(/C=N\O)Oc2[nH]nnc2[C@@H]1P(C)C: 0.074
CN[C@]1(/C=N/O)Oc2[nH]nnc2[C@@H]1P(C)C: 0.024
CN[C@]1(/C=N/O)Oc2[nH]nnc2[C@H]1P(C)C: 0.000

## C2H2ClFO (±0.011 eV)

O=C[C@H](F)Cl: 0.782
O=C(F)CCl: 0.000

## C3H3BrO (±0.007 eV)

O=C/C=C\Br: 0.051
O=C/C=C/Br: 0.000